Bond lengths and angles, computed (isolated molecules, atoms numbered as in the SMILES, hydrogens last)

**CN(CP(C)C)C(=O)CC#N**

{"bond": "C1-N2", "length_angstrom": 1.452}
{"bond": "N2-C3", "length_angstrom": 1.455}
{"bond": "C3-P4", "length_angstrom": 1.857}
{"bond": "P4-C5", "length_angstrom": 1.833}
{"bond": "P4-C6", "length_angstrom": 1.836}
{"bond": "N2-C7", "length_angstrom": 1.353}
{"bond": "C7=O8", "length_angstrom": 1.220}
{"bond": "C7-C9", "length_angstrom": 1.532}
{"bond": "C9-C10", "length_angstrom": 1.461}
{"bond": "C10#N11", "length_angstrom": 1.156}

{"angle": "C1-N2-C3", "value_degrees": 116.0}
{"angle": "C1-N2-C7", "value_degrees": 125.5}
{"angle": "C3-N2-C7", "value_degrees": 118.4}
{"angle": "N2-C3-P4", "value_degrees": 112.0}
{"angle": "C3-P4-C5", "value_degrees": 99.2}
{"angle": "C3-P4-C6", "value_degrees": 97.2}
{"angle": "C5-P4-C6", "value_degrees": 99.8}
{"angle": "N2-C7-O8", "value_degrees": 123.4}
{"angle": "N2-C7-C9", "value_degrees": 117.4}
{"angle": "O8-C7-C9", "value_degrees": 119.2}
{"angle": "C7-C9-C10", "value_degrees": 112.8}
{"angle": "C9-C10-N11", "value_degrees": 178.5}

**CN(CP(C)C)C(=O)CC1CC1**

{"bond": "C1-N2", "length_angstrom": 1.448}
{"bond": "N2-C3", "length_angstrom": 1.452}
{"bond": "C3-P4", "length_angstrom": 1.858}
{"bond": "P4-C5", "length_angstrom": 1.834}
{"bond": "P4-C6", "length_angstrom": 1.837}
{"bond": "N2-C7", "length_angstrom": 1.362}
{"bond": "C7=O8", "length_angstrom": 1.225}
{"bond": "C7-C9", "length_angstrom": 1.516}
{"bond": "C9-C10", "length_angstrom": 1.512}
{"bond": "C10-C11", "length_angstrom": 1.502}
{"bond": "C11-C12", "length_angstrom": 1.505}
{"bond": "C12-C10", "length_angstrom": 1.502}

{"angle": "C1-N2-C3", "value_degrees": 115.8}
{"angle": "C1-N2-C7", "value_degrees": 125.6}
{"angle": "C3-N2-C7", "value_degrees": 118.6}
{"angle": "N2-C3-P4", "value_degrees": 111.6}
{"angle": "C3-P4-C5", "value_degrees": 99.0}
{"angle": "C3-P4-C6", "value_degrees": 97.3}
{"angle": "C5-P4-C6", "value_degrees": 99.9}
{"angle": "N2-C7-O8", "value_degrees": 121.6}
{"angle": "N2-C7-C9", "value_degrees": 118.2}
{"angle": "O8-C7-C9", "value_degrees": 120.0}
{"angle": "C7-C9-C10", "value_degrees": 110.8}
{"angle": "C9-C10-C11", "value_degrees": 119.0}
{"angle": "C9-C10-C12", "value_degrees": 118.0}
{"angle": "C11-C10-C12", "value_degrees": 60.1}